Isomers, calculated (isolated molecules, 298.15 K, ±0.01 eV)

**C9H15NO3**

{"isomer": "O=C[C@H]1COCCC[C@@H]1C/C=N\\O", "delta_h_relative_to_the_lowest_isomer_listed_ev": 0.000}
{"isomer": "O=C[C@H]1COCCC[C@@H]1C/C=N/O", "delta_h_relative_to_the_lowest_isomer_listed_ev": 0.012}
{"isomer": "O=C[C@H]1COCCC[C@H]1C/C=N/O", "delta_h_relative_to_the_lowest_isomer_listed_ev": 0.041}
{"isomer": "O=C[C@H]1COCCC[C@H]1C/C=N\\O", "delta_h_relative_to_the_lowest_isomer_listed_ev": 0.053}

**C11H14Si**

{"isomer": "Cc1ccc(/C=C/C=C/[SiH3])cc1", "delta_h_relative_to_the_lowest_isomer_listed_ev": 0.000}
{"isomer": "Cc1ccc(/C=C/C=C\\[SiH3])cc1", "delta_h_relative_to_the_lowest_isomer_listed_ev": 0.061}
{"isomer": "Cc1ccc(/C=C\\C=C\\[SiH3])cc1", "delta_h_relative_to_the_lowest_isomer_listed_ev": 0.112}
{"isomer": "Cc1ccc(/C=C\\C=C/[SiH3])cc1", "delta_h_relative_to_the_lowest_isomer_listed_ev": 0.185}

**C9H14OS**

{"isomer": "C=CC(C=C)S/C=C\\COC", "delta_h_relative_to_the_lowest_isomer_listed_ev": 0.000}
{"isomer": "C=CC(C=C)S/C=C/COC", "delta_h_relative_to_the_lowest_isomer_listed_ev": 0.003}

**C7H11NO2**

{"isomer": "CO/C=C/C=N/CC(C)=O", "delta_h_relative_to_the_lowest_isomer_listed_ev": 0.000}
{"isomer": "CO/C=C/C=N\\CC(C)=O", "delta_h_relative_to_the_lowest_isomer_listed_ev": 0.104}
{"isomer": "CO/C=C\\C=N\\CC(C)=O", "delta_h_relative_to_the_lowest_isomer_listed_ev": 0.104}
{"isomer": "CO/C=C\\C=N/CC(C)=O", "delta_h_relative_to_the_lowest_isomer_listed_ev": 0.220}

**C15H23N3S**

{"isomer": "N[C@H](N[C@H]1CCCCS1)[C@@H]1CCc2ccncc2C1", "delta_h_relative_to_the_lowest_isomer_listed_ev": 0.000}
{"isomer": "N[C@H](N[C@@H]1CCCCS1)[C@@H]1CCc2ccncc2C1", "delta_h_relative_to_the_lowest_isomer_listed_ev": 0.032}
{"isomer": "N[C@H](N[C@@H]1CCCCS1)[C@H]1CCc2ccncc2C1", "delta_h_relative_to_the_lowest_isomer_listed_ev": 0.045}
{"isomer": "N[C@H](N[C@H]1CCCCS1)[C@H]1CCc2ccncc2C1", "delta_h_relative_to_the_lowest_isomer_listed_ev": 0.105}

**C4H3F2NS**

{"isomer": "FC(F)c1nccs1", "delta_h_relative_to_the_lowest_isomer_listed_ev": 0.000}
{"isomer": "FC(F)c1cncs1", "delta_h_relative_to_the_lowest_isomer_listed_ev": 0.045}
{"isomer": "FC(F)c1cnsc1", "delta_h_relative_to_the_lowest_isomer_listed_ev": 0.092}